## Computed bond strengths of CC(CC=O)[N+](=O)[O-] (gas phase, 298.15 K, ±0.5 kcal/mol)

| bond | radicals formed | bond dissociation enthalpy (kcal/mol) |
| --- | --- | --- |
| C-N | C[CH]CC=O + O=[N+][O-] | 61.6 |
| C-C | C[CH][N+](=O)[O-] + [CH2]C=O | 79.1 |
| C-C | [CH2]C(C)[N+](=O)[O-] + [CH]=O | 84.1 |
| C-C | [CH3] + O=CC[CH][N+](=O)[O-] | 88.7 |
| C-H | CC(C[C]=O)[N+](=O)[O-] + [H] | 90.5 |
| C-H | CC([CH]C=O)[N+](=O)[O-] + [H] | 93.1 |
| C-H | C[C](CC=O)[N+](=O)[O-] + [H] | 94.3 |
| C-H | [CH2]C(CC=O)[N+](=O)[O-] + [H] | 102.9 |